## Computed geometry (isolated molecules, Å, at the energy minimum)

14
C4H7NO2
H 2.0144 0.6968 0.8375
C 0.1571 -1.6052 -1.5052
H 0.2380 -2.1074 -0.5263
C -0.3060 0.9764 1.9270
C -0.5522 -0.2699 -1.5010
C 0.1606 0.5017 0.5884
H 0.0731 0.4658 -2.0027
O 0.5673 -2.1086 -2.5185
H -0.9740 1.8263 1.8023
O -0.8907 0.1512 -0.1849
H -0.8676 0.1855 2.4205
H 0.5359 1.2643 2.5488
N 1.3428 0.3967 0.1409
H -1.4987 -0.3736 -2.0268

Structure: CC(=N)OCC=O

20
C6H11NO2
H 0.9062 -1.4023 0.0561
H 0.0250 -0.2510 2.1129
H 2.6341 2.4685 -0.4369
H 1.8563 3.4858 0.7653
H 1.5069 3.7362 -0.9579
H -1.1548 0.5991 1.0996
C -1.1198 -3.2384 -0.5915
H -0.1198 -3.6321 -0.7727
O -1.7462 -2.1086 1.4101
O 0.8379 1.1088 0.8732
C 0.5853 2.0106 -0.0931
H -0.3270 -0.6043 -0.9018
H -1.4951 -2.8604 -1.5428
N -0.4831 1.9650 -0.7791
H -1.7716 -4.0263 -0.2276
C 1.7114 2.9924 -0.1937
H -0.5008 2.7342 -1.4386
C -0.1770 0.1253 1.1152
C -1.0626 -2.1135 0.4089
C -0.1052 -0.9890 0.0946

Structure: CC(=N)OCCC(C)=O

17
C4H10N2O
H -2.9813 -0.0546 -0.6541
C -2.1705 0.3621 -1.2477
H 0.7406 -1.8259 0.2765
H -2.4050 0.2673 -2.3038
H -0.4039 -0.7979 -2.6700
C -0.8876 -0.3390 -0.9205
C 0.5209 -0.9550 0.8883
H 1.8494 0.3411 -0.1548
H 2.5606 -0.5016 1.2220
H 2.1232 1.8117 1.7641
H 0.5356 1.5863 1.5150
H 0.2910 -1.2460 1.9102
C 1.6694 0.0240 0.8760
O -0.6826 -0.3296 0.4108
H -2.0845 1.4175 -0.9934
N -0.0622 -0.8806 -1.7195
N 1.3870 1.1201 1.8009

Structure: CC(=N)OCCN